Computed positions (Å), relaxed positions (Å), forces (eV/Å, ±0.009) and work on the way back, half of force times distance (eV), a distorted molecule. Atoms in the order of the SMILES, hydrogens last

O/N=C(\S)Cc1ccncc1

O1: at (-0.16, -3.52, 1.25); relaxed (-0.11, -3.55, 1.22); force (3.10, -5.10, 0.75); work (0.14)
N2: at (-0.04, -2.74, 0.18); relaxed (0.10, -2.72, 0.11); force (5.20, -3.30, -2.33); work (0.41)
C3: at (-0.73, -1.75, 0.17); relaxed (-0.68, -1.71, 0.10); force (-3.23, 4.84, -2.60); work (0.11)
S4: at (-2.00, -1.47, 1.19); relaxed (-1.90, -1.31, 1.30); force (-2.39, 0.99, 2.30); work (0.09)
C5: at (-0.74, -0.71, -0.93); relaxed (-0.54, -0.73, -1.03); force (15.89, -2.72, 5.48); work (1.34)
C6: at (0.10, 0.54, -0.64); relaxed (0.02, 0.59, -0.58); force (-8.44, -0.69, -1.19); work (0.28)
C7: at (-0.70, 1.72, -0.74); relaxed (-0.67, 1.78, -0.77); force (5.25, -4.58, 1.32); work (-0.08)
C8: at (-0.18, 2.77, -0.30); relaxed (-0.10, 2.97, -0.34); force (4.87, 7.18, 1.79); work (0.88)
N9: at (1.12, 3.08, 0.21); relaxed (1.09, 3.06, 0.25); force (-0.30, -1.22, 0.47); work (0.03)
C10: at (1.83, 2.04, 0.44); relaxed (1.75, 1.91, 0.43); force (-0.05, -3.94, -0.21); work (0.26)
C11: at (1.18, 0.57, 0.00); relaxed (1.27, 0.67, 0.04); force (3.87, 9.04, 2.29); work (0.67)
H12: at (0.62, -4.34, 1.04); relaxed (0.53, -4.25, 1.07); force (-3.54, 3.61, 1.01); work (0.34)
H13: at (-1.71, -2.47, 1.99); relaxed (-1.69, -2.39, 2.05); force (-0.21, -0.27, 0.48); work (0.00)
H14: at (0.08, -1.01, -1.83); relaxed (0.13, -1.19, -1.76); force (-1.53, -0.69, 2.12); work (0.10)
H15: at (-1.36, -0.65, -1.54); relaxed (-1.51, -0.58, -1.51); force (-11.39, 1.55, -8.32); work (0.78)
H16: at (-1.53, 1.81, -1.17); relaxed (-1.64, 1.78, -1.24); force (-6.88, -0.05, -3.55); work (0.50)
H17: at (-0.46, 3.73, -0.52); relaxed (-0.63, 3.91, -0.48); force (-2.33, 1.72, -0.33); work (0.35)
H18: at (2.89, 2.08, 0.96); relaxed (2.72, 1.98, 0.92); force (-2.32, -0.07, -1.32); work (0.23)
H19: at (1.74, -0.14, 0.23); relaxed (1.85, -0.23, 0.22); force (4.42, -6.28, 1.83); work (0.52)

Sum of the work: 6.94 eV. Energy above the relaxed shape: 7.22 eV